Vibrations (calculated, isolated molecules, harmonic)

CC(=O)Oc1ccc2cc(C(C)(C)C)oc2c1, C14H16O3:

Harmonic vibrations (cm^-1): 23, 42, 55, 63, 88, 100, 145, 195, 225, 240, 257, 273, 287, 291, 325, 338, 355, 366, 428, 432, 457, 497, 536, 569, 596, 616, 645, 682, 705, 754, 782, 807, 822, 837, 862, 868, 925, 950, 950, 956, 961, 968, 982, 1030, 1051, 1054, 1070, 1116, 1131, 1162, 1198, 1246, 1247, 1251, 1266, 1292, 1319, 1340, 1382, 1398, 1402, 1409, 1429, 1470, 1481, 1484, 1488, 1495, 1496, 1508, 1509, 1520, 1527, 1631, 1647, 1669, 1822, 3033, 3033, 3037, 3065, 3109, 3111, 3114, 3116, 3125, 3128, 3141, 3182, 3195, 3213, 3234, 3264
Zero-point energy: 711.1 kJ/mol
Entropy at 298.15 K (vibrations below 60 cm^-1 counted as 60): 540.0 J/(mol K)
Rotational constants (GHz): 1.251, 0.214, 0.195

O=c1ccoc(B(O)O)c1, C5H5BO4:

Harmonic vibrations (cm^-1): 57, 125, 135, 155, 307, 382, 404, 454, 491, 504, 544, 554, 606, 705, 721, 738, 841, 876, 912, 941, 970, 1008, 1034, 1060, 1103, 1245, 1262, 1351, 1404, 1441, 1475, 1634, 1669, 1730, 3218, 3218, 3235, 3862, 3864
Zero-point energy: 276.5 kJ/mol
Entropy at 298.15 K (vibrations below 60 cm^-1 counted as 60): 386.3 J/(mol K)
Rotational constants (GHz): 2.703, 0.916, 0.684

N[C@@](O)(CCC(=O)O)c1cccs1, C8H11NO3S:

Harmonic vibrations (cm^-1): 30, 33, 38, 104, 146, 181, 239, 257, 275, 307, 333, 371, 439, 463, 491, 508, 534, 556, 609, 627, 636, 661, 712, 715, 764, 819, 852, 867, 890, 896, 920, 940, 980, 1044, 1065, 1090, 1112, 1121, 1181, 1196, 1224, 1257, 1288, 1319, 1324, 1382, 1395, 1430, 1438, 1463, 1478, 1484, 1579, 1669, 1799, 3062, 3064, 3102, 3121, 3217, 3234, 3252, 3500, 3583, 3737, 3769
Zero-point energy: 497.5 kJ/mol
Entropy at 298.15 K (vibrations below 60 cm^-1 counted as 60): 470.0 J/(mol K)
Rotational constants (GHz): 1.743, 0.364, 0.341

C=C[C@@H]([SiH3])N/C=C\B(O)O, C5H12BNO2Si:

Harmonic vibrations (cm^-1): 34, 48, 83, 94, 103, 153, 201, 228, 296, 316, 329, 360, 444, 493, 522, 559, 586, 610, 642, 654, 696, 716, 760, 817, 842, 934, 937, 948, 962, 963, 1001, 1006, 1020, 1031, 1045, 1111, 1164, 1205, 1286, 1313, 1321, 1347, 1381, 1448, 1471, 1517, 1668, 1684, 2251, 2258, 2267, 3012, 3142, 3143, 3155, 3169, 3245, 3561, 3858, 3901
Zero-point energy: 450.4 kJ/mol
Entropy at 298.15 K (vibrations below 60 cm^-1 counted as 60): 461.2 J/(mol K)
Rotational constants (GHz): 1.915, 0.543, 0.500

C=C[C@@H](OC)Oc1cnc([Si](C)(C)C)c(/C=N/c2ccccn2)c1, C18H23N3O2Si:

Harmonic vibrations (cm^-1): 10, 16, 26, 37, 38, 58, 63, 70, 93, 98, 119, 134, 142, 151, 155, 165, 180, 186, 200, 212, 221, 227, 244, 245, 284, 304, 322, 363, 374, 386, 415, 458, 474, 515, 537, 551, 569, 594, 607, 621, 630, 654, 685, 685, 698, 708, 744, 752, 754, 775, 781, 786, 808, 866, 867, 872, 893, 905, 926, 949, 961, 967, 982, 984, 1007, 1010, 1011, 1022, 1026, 1056, 1064, 1102, 1114, 1116, 1159, 1166, 1178, 1189, 1207, 1241, 1251, 1272, 1282, 1289, 1292, 1298, 1309, 1317, 1324, 1385, 1393, 1411, 1439, 1451, 1453, 1456, 1461, 1464, 1467, 1470, 1475, 1477, 1485, 1497, 1499, 1518, 1583, 1611, 1623, 1636, 1662, 1697, 3016, 3020, 3024, 3026, 3032, 3095, 3104, 3105, 3113, 3115, 3116, 3129, 3130, 3155, 3160, 3169, 3170, 3179, 3193, 3213, 3219, 3250, 3257
Zero-point energy: 992.9 kJ/mol
Entropy at 298.15 K (vibrations below 60 cm^-1 counted as 60): 728.5 J/(mol K)
Rotational constants (GHz): 0.219, 0.168, 0.105

CN(C)[C@@H](c1ccncn1)c1cnc(CCO)nc1/C=N/O, C14H18N6O2:

Harmonic vibrations (cm^-1): 22, 24, 45, 47, 83, 85, 96, 102, 113, 142, 171, 179, 201, 233, 244, 247, 259, 294, 315, 330, 364, 370, 377, 392, 415, 462, 467, 476, 487, 528, 560, 598, 620, 650, 660, 682, 697, 764, 795, 814, 843, 878, 890, 896, 921, 936, 978, 984, 994, 1001, 1008, 1024, 1039, 1066, 1070, 1077, 1091, 1108, 1122, 1167, 1177, 1182, 1188, 1207, 1220, 1233, 1245, 1262, 1272, 1286, 1291, 1303, 1315, 1351, 1362, 1387, 1398, 1420, 1425, 1446, 1446, 1457, 1464, 1478, 1485, 1495, 1501, 1503, 1510, 1511, 1521, 1587, 1603, 1614, 1624, 1674, 2941, 2957, 2961, 3009, 3045, 3093, 3094, 3097, 3100, 3138, 3141, 3164, 3164, 3180, 3192, 3224, 3735, 3830
Zero-point energy: 849.4 kJ/mol
Entropy at 298.15 K (vibrations below 60 cm^-1 counted as 60): 621.5 J/(mol K)
Rotational constants (GHz): 0.388, 0.191, 0.187